Bond lengths and angles, computed (isolated molecules, atoms numbered as in the SMILES, hydrogens last):

C1C[C@@H]2CSCN[C@@]23CCCN[C@@H]3C1:

| bond | length (Å) |
| --- | --- |
| C1-C2 | 1.522 |
| C2-C3 | 1.529 |
| C3-C4 | 1.530 |
| C4-S5 | 1.812 |
| S5-C6 | 1.832 |
| C6-N7 | 1.436 |
| N7-C8 | 1.466 |
| C8-C9 | 1.536 |
| C9-C10 | 1.525 |
| C10-C11 | 1.519 |
| C11-N12 | 1.457 |
| N12-C13 | 1.453 |
| C13-C14 | 1.519 |
| C14-C1 | 1.522 |
| C8-C3 | 1.549 |
| C13-C8 | 1.545 |

| angle | value (degrees) |
| --- | --- |
| C2-C1-C14 | 110.5 |
| C1-C2-C3 | 112.4 |
| C2-C3-C4 | 110.9 |
| C2-C3-C8 | 112.1 |
| C4-C3-C8 | 112.2 |
| C3-C4-S5 | 113.1 |
| C4-S5-C6 | 96.2 |
| S5-C6-N7 | 116.0 |
| C6-N7-C8 | 116.1 |
| N7-C8-C9 | 108.7 |
| N7-C8-C3 | 112.7 |
| N7-C8-C13 | 109.6 |
| C9-C8-C3 | 111.2 |
| C9-C8-C13 | 106.3 |

C1C[C@@H]2CSCN[C@]23CCCN[C@H]3C1:

| bond | length (Å) |
| --- | --- |
| C1-C2 | 1.546 |
| C2-C3 | 1.523 |
| C3-C4 | 1.518 |
| C4-S5 | 1.819 |
| S5-C6 | 1.847 |
| C6-N7 | 1.438 |
| N7-C8 | 1.469 |
| C8-C9 | 1.535 |
| C9-C10 | 1.534 |
| C10-C11 | 1.527 |
| C11-N12 | 1.464 |
| N12-C13 | 1.450 |
| C13-C14 | 1.515 |
| C14-C1 | 1.545 |
| C8-C3 | 1.545 |
| C13-C8 | 1.547 |

| angle | value (degrees) |
| --- | --- |
| C2-C1-C14 | 112.2 |
| C1-C2-C3 | 108.1 |
| C2-C3-C4 | 117.0 |
| C2-C3-C8 | 111.7 |
| C4-C3-C8 | 111.9 |
| C3-C4-S5 | 109.3 |
| C4-S5-C6 | 99.7 |
| S5-C6-N7 | 117.9 |
| C6-N7-C8 | 113.8 |
| N7-C8-C9 | 107.5 |
| N7-C8-C3 | 108.8 |
| N7-C8-C13 | 112.0 |
| C9-C8-C3 | 116.7 |
| C9-C8-C13 | 104.1 |

C(=N/c1ncon1)/c1cccc2[nH]cnc12:

| bond | length (Å) |
| --- | --- |
| C1=N2 | 1.276 |
| N2-C3 | 1.385 |
| C3:N4 | 1.380 |
| N4:C5 | 1.291 |
| C5:O6 | 1.328 |
| O6:N7 | 1.409 |
| C1-C8 | 1.472 |
| C8:C9 | 1.391 |
| C9:C10 | 1.402 |
| C10:C11 | 1.387 |
| C11:C12 | 1.391 |
| C12:N13 | 1.378 |
| N13:C14 | 1.367 |
| C14:N15 | 1.305 |
| N15:C16 | 1.386 |
| N7:C3 | 1.308 |
| C16:C8 | 1.403 |
| C16:C12 | 1.403 |

| angle | value (degrees) |
| --- | --- |
| N2-C1-C8 | 129.3 |
| C1-N2-C3 | 121.4 |
| N2-C3-N4 | 122.0 |
| N2-C3-N7 | 122.7 |
| N4-C3-N7 | 115.1 |
| C3-N4-C5 | 101.1 |
| N4-C5-O6 | 115.1 |
| C5-O6-N7 | 105.9 |
| O6-N7-C3 | 102.9 |
| C1-C8-C9 | 124.7 |
| C1-C8-C16 | 118.2 |
| C9-C8-C16 | 117.1 |
| C8-C9-C10 | 121.6 |
| C9-C10-C11 | 121.9 |